# Reaction enthalpies from bond strengths, computed (gas phase, 298.15 K, bond dissociation enthalpies in kcal/mol, machine-learned potential, ±0.5 kcal/mol)

CC(=O)C(C)CBr + hydrogen chloride (Cl) -> CC(=O)C(C)Cl + bromomethane (CBr); broken C-C in CC(=O)C(C)CBr 80.1, Cl-H in hydrogen chloride (Cl) 103.0; formed C-Cl in CC(=O)C(C)Cl 74.3, C-H in bromomethane (CBr) 100.6; ΔH 183.1 - 174.9 = 8.2 kcal/mol

CC(=O)C(C)CC1CC1 + chloromethane (CCl) -> CC(=O)C(C)C + chloromethylcyclopropane (ClCC1CC1); broken C-C in CC(=O)C(C)CC1CC1 77.4, C-Cl in chloromethane (CCl) 83.6; formed C-C in CC(=O)C(C)C 79.9, C-Cl in chloromethylcyclopropane (ClCC1CC1) 82.3; ΔH 161.0 - 162.2 = -1.2 kcal/mol

CC(=O)C(C)CCN + hydrogen chloride (Cl) -> NCCl + CC(=O)C(C)C; broken C-C in CC(=O)C(C)CCN 84.7, Cl-H in hydrogen chloride (Cl) 103.0; formed C-Cl in NCCl 81.9, C-H in CC(=O)C(C)C 102.2; ΔH 187.7 - 184.1 = 3.6 kcal/mol

CC(=O)CC(C)C(C)=O + ammonia (N) -> acetamide (CC(N)=O) + CC(=O)C(C)C; broken C-C in CC(=O)CC(C)C(C)=O 86.7, N-H in ammonia (N) 107.2; formed C-N in acetamide (CC(N)=O) 98.0, C-H in CC(=O)C(C)C 102.2; ΔH 193.9 - 200.2 = -6.3 kcal/mol

CC(=O)CC(C)C1CC1 + bromine (BrBr) -> CC(=O)CC(CBr)C1CC1 + hydrogen bromide (Br); broken C-H in CC(=O)CC(C)C1CC1 102.0, Br-Br in bromine (BrBr) 46.0; formed C-Br in CC(=O)CC(CBr)C1CC1 73.0, H-Br in hydrogen bromide (Br) 87.2; ΔH 148.0 - 160.2 = -12.2 kcal/mol

CC(=O)CC(C)N(C)C + hydrogen fluoride (F) -> CC(=O)F + CC(C)N(C)C; broken C-C in CC(=O)CC(C)N(C)C 84.1, F-H in hydrogen fluoride (F) 136.3; formed C-F in CC(=O)F 121.7, C-H in CC(C)N(C)C 101.2; ΔH 220.4 - 222.9 = -2.5 kcal/mol

CC(=O)CC(C)[N+](=O)[O-] + bromine (BrBr) -> CC(=O)Br + CC(CBr)[N+](=O)[O-]; broken C-C in CC(=O)CC(C)[N+](=O)[O-] 85.2, Br-Br in bromine (BrBr) 46.0; formed C-Br in CC(=O)Br 69.3, C-Br in CC(CBr)[N+](=O)[O-] 70.0; ΔH 131.2 - 139.3 = -8.1 kcal/mol